Enthalpies of isomers of C12H17NO2 (computed, isolated molecules, 298.15 K, ±0.7 kcal/mol)

| isomer | ΔH relative to the lowest isomer listed (kcal/mol) |
| --- | --- |
| CC[C@H](N)C(=O)OCCc1ccccc1 | 0.0 |
| Nc1ccc(CC(O)(O)C2CCC2)cc1 | 13.7 |
| CO[C@](O)(CC1CCC1)c1ccncc1 | 34.3 |